## Conformers (calculated, gas phase, atoms numbered as in the SMILES, hydrogens last, from a machine-learned potential, ±0.1 kcal/mol)

### C=C(/C=C/OC)[C@H]1CO1

conformer	shape	energy above the lowest (kcal/mol)
1	C1-C2-C3-C4 173°; C3-C4-O5-C6 -1°; C1-C2-C7-C8 -78°	0.00
2	C1-C2-C3-C4 -175°; C3-C4-O5-C6 0°; C1-C2-C7-C8 43°	0.86
3	C1-C2-C3-C4 175°; C3-C4-O5-C6 -170°; C1-C2-C7-C8 -77°	1.98
4	C1-C2-C3-C4 -40°; C3-C4-O5-C6 -1°; C1-C2-C7-C8 -74°	1.99
5	C1-C2-C3-C4 -174°; C3-C4-O5-C6 -170°; C1-C2-C7-C8 45°	2.43

19
C=C(/C=C/OC)[C@H]1CO1 conformer 1, 0.00 kcal/mol
C -0.438 -0.338 -2.286
C -0.479 0.073 -1.011
C 0.137 -0.694 0.067
C 0.227 -0.239 1.327
O 0.784 -0.865 2.386
C 1.322 -2.150 2.137
C -1.167 1.343 -0.653
C -0.526 2.643 -0.875
O -1.580 2.183 -1.723
H -0.904 0.244 -3.067
H 0.066 -1.256 -2.553
H 0.545 -1.659 -0.202
H -0.157 0.727 1.621
H 1.723 -2.499 3.082
H 0.547 -2.833 1.788
H 2.120 -2.100 1.394
H -1.893 1.275 0.151
H 0.452 2.658 -1.338
H -0.781 3.486 -0.245

19
C=C(/C=C/OC)[C@H]1CO1 conformer 2, 0.86 kcal/mol
C 0.523 -1.215 -1.836
C 0.338 -0.752 -0.591
C -0.554 0.367 -0.309
C -0.671 0.901 0.918
O -1.461 1.929 1.286
C -2.251 2.506 0.263
C 1.004 -1.417 0.563
C 2.398 -1.847 0.518
O 2.027 -0.670 1.241
H 0.019 -0.763 -2.679
H 1.174 -2.055 -2.030
H -1.112 0.765 -1.144
H -0.096 0.540 1.759
H -2.818 3.303 0.730
H -2.932 1.767 -0.163
H -1.620 2.915 -0.528
H 0.338 -1.934 1.248
H 2.974 -1.663 -0.379
H 2.719 -2.677 1.134

19
C=C(/C=C/OC)[C@H]1CO1 conformer 3, 1.98 kcal/mol
C -0.546 -2.393 1.265
C -0.430 -1.172 0.725
C 0.853 -0.490 0.632
C 1.035 0.683 0.014
O 2.265 1.247 -0.077
C 2.257 2.578 -0.561
C -1.631 -0.466 0.200
C -2.224 -0.829 -1.092
O -2.843 -1.207 0.138
H 0.324 -2.912 1.641
H -1.508 -2.877 1.330
H 1.713 -0.974 1.077
H 0.230 1.230 -0.465
H 3.295 2.879 -0.661
H 1.768 2.636 -1.536
H 1.752 3.245 0.139
H -1.765 0.555 0.542
H -2.764 -0.087 -1.667
H -1.780 -1.647 -1.645

19
C=C(/C=C/OC)[C@H]1CO1 conformer 4, 1.99 kcal/mol
C -0.497 -1.978 -0.815
C -0.628 -0.761 -0.277
C 0.492 0.051 0.218
C 1.508 -0.497 0.899
O 2.605 0.122 1.383
C 2.700 1.508 1.111
C -1.968 -0.127 -0.138
C -2.674 0.418 -1.303
O -3.081 -0.810 -0.699
H -1.370 -2.540 -1.110
H 0.480 -2.412 -0.973
H 0.451 1.118 0.047
H 1.523 -1.552 1.137
H 3.640 1.839 1.539
H 2.695 1.691 0.036
H 1.873 2.050 1.573
H -2.169 0.329 0.826
H -2.215 0.311 -2.278
H -3.367 1.241 -1.177

### C=C(/C=C\OC)[C@H]1CO1

conformer	shape	energy above the lowest (kcal/mol)
1	C1-C2-C3-C4 176°; C3-C4-O5-C6 176°; C1-C2-C7-C8 -74°	0.00
2	C1-C2-C3-C4 -11°; C3-C4-O5-C6 -175°; C1-C2-C7-C8 141°	0.22
3	C1-C2-C3-C4 4°; C3-C4-O5-C6 178°; C1-C2-C7-C8 -71°	1.06
4	C1-C2-C3-C4 -2°; C3-C4-O5-C6 -178°; C1-C2-C7-C8 -73°	1.07
5	C1-C2-C3-C4 172°; C3-C4-O5-C6 146°; C1-C2-C7-C8 43°	1.89

19
C=C(/C=C\OC)[C@H]1CO1 conformer 1, 0.00 kcal/mol
C -0.421 -2.346 -1.393
C -0.093 -1.229 -0.726
C 0.186 0.011 -1.442
C 0.449 1.226 -0.943
O 0.488 1.510 0.384
C 0.879 2.842 0.673
C -0.005 -1.247 0.761
C -1.212 -1.286 1.587
O -0.407 -2.454 1.405
H -0.494 -2.342 -2.471
H -0.617 -3.265 -0.862
H 0.170 -0.049 -2.522
H 0.638 2.063 -1.605
H 0.857 2.946 1.753
H 0.185 3.555 0.226
H 1.888 3.038 0.310
H 0.876 -0.789 1.191
H -2.174 -1.320 1.090
H -1.193 -0.865 2.584

19
C=C(/C=C\OC)[C@H]1CO1 conformer 2, 0.22 kcal/mol
C 0.550 1.705 -0.552
C 0.673 0.382 -0.748
C -0.264 -0.639 -0.292
C -1.287 -0.496 0.562
O -1.613 0.679 1.149
C -2.665 0.576 2.097
C 1.869 -0.108 -1.484
C 2.569 -1.336 -1.103
O 1.727 -1.307 -2.256
H 1.299 2.378 -0.950
H -0.275 2.126 -0.004
H -0.134 -1.631 -0.701
H -1.917 -1.340 0.819
H -2.827 1.574 2.491
H -2.388 -0.095 2.912
H -3.580 0.219 1.623
H 2.447 0.664 -1.979
H 3.628 -1.431 -1.310
H 2.188 -1.920 -0.274

19
C=C(/C=C\OC)[C@H]1CO1 conformer 3, 1.06 kcal/mol
C 1.198 -1.114 0.131
C 0.675 -0.155 -0.648
C -0.669 0.406 -0.547
C -1.618 0.144 0.362
O -1.459 -0.742 1.371
C -2.572 -0.823 2.249
C 1.493 0.454 -1.735
C 2.614 1.352 -1.434
O 2.835 0.011 -1.880
H 0.632 -1.559 0.931
H 2.209 -1.449 -0.054
H -0.948 1.141 -1.292
H -2.578 0.646 0.321
H -2.329 -1.574 2.992
H -3.470 -1.123 1.708
H -2.745 0.135 2.741
H 0.976 0.603 -2.679
H 2.896 2.121 -2.141
H 2.859 1.527 -0.395

19
C=C(/C=C\OC)[C@H]1CO1 conformer 4, 1.07 kcal/mol
C 0.186 1.000 1.274
C -0.020 0.922 -0.049
C 0.090 -0.277 -0.876
C 0.450 -1.515 -0.507
O 0.784 -1.848 0.761
C 1.171 -3.205 0.917
C -0.415 2.138 -0.817
C -1.762 2.709 -0.700
O -0.633 3.338 -0.089
H 0.457 0.134 1.853
H 0.078 1.956 1.766
H -0.148 -0.171 -1.926
H 0.486 -2.321 -1.231
H 1.438 -3.333 1.961
H 0.345 -3.873 0.668
H 2.032 -3.436 0.290
H 0.106 2.284 -1.758
H -2.193 3.252 -1.531
H -2.452 2.247 -0.006

### C=C(/C=C/OC)COC

conformer	shape	energy above the lowest (kcal/mol)
1	C1-C2-C3-C4 -178°; C3-C4-O5-C6 1°; C1-C2-C7-O8 124°; C2-C7-O8-C9 -64°	0.00
2	C1-C2-C3-C4 -179°; C3-C4-O5-C6 0°; C1-C2-C7-O8 119°; C2-C7-O8-C9 179°	1.10
3	C1-C2-C3-C4 178°; C3-C4-O5-C6 1°; C1-C2-C7-O8 8°; C2-C7-O8-C9 83°	1.48
4	C1-C2-C3-C4 178°; C3-C4-O5-C6 170°; C1-C2-C7-O8 -124°; C2-C7-O8-C9 63°	1.55
5	C1-C2-C3-C4 36°; C3-C4-O5-C6 1°; C1-C2-C7-O8 -130°; C2-C7-O8-C9 66°	2.06

### C=C(/C=C\OC)COC

conformer	shape	energy above the lowest (kcal/mol)
1	C1-C2-C3-C4 179°; C3-C4-O5-C6 171°; C1-C2-C7-O8 1°; C2-C7-O8-C9 -179°	0.00
2	C1-C2-C3-C4 -1°; C3-C4-O5-C6 -174°; C1-C2-C7-O8 129°; C2-C7-O8-C9 -66°	0.25
3	C1-C2-C3-C4 -166°; C3-C4-O5-C6 -146°; C1-C2-C7-O8 -121°; C2-C7-O8-C9 67°	0.57
4	C1-C2-C3-C4 -175°; C3-C4-O5-C6 169°; C1-C2-C7-O8 -7°; C2-C7-O8-C9 -84°	0.61

### C=C(/C=C\OC)Cc1ccccc1

conformer	shape	energy above the lowest (kcal/mol)
1	C1-C2-C3-C4 -174°; C3-C4-O5-C6 -145°; C1-C2-C7-C8 -116°; C2-C7-C8-C9 -152°	0.00
2	C1-C2-C3-C4 179°; C3-C4-O5-C6 170°; C1-C2-C7-C8 1°; C2-C7-C8-C9 -88°	1.18
3	C1-C2-C3-C4 -1°; C3-C4-O5-C6 -179°; C1-C2-C7-C8 -118°; C2-C7-C8-C9 -133°	1.52

### C=C(/C=C\OC)OC(F)(F)F

conformer	shape	energy above the lowest (kcal/mol)
1	C1-C2-C3-C4 1°; C3-C4-O5-C6 -180°; C1-C2-O7-C8 3°; C2-O7-C8-F9 -62°	0.00
2	C1-C2-C3-C4 -180°; C3-C4-O5-C6 173°; C1-C2-O7-C8 84°; C2-O7-C8-F9 168°	1.20
3	C1-C2-C3-C4 -178°; C3-C4-O5-C6 -170°; C1-C2-O7-C8 -86°; C2-O7-C8-F9 72°	1.21
4	C1-C2-C3-C4 180°; C3-C4-O5-C6 179°; C1-C2-O7-C8 0°; C2-O7-C8-F9 -180°	1.55

18
C=C(/C=C\OC)OC(F)(F)F conformer 1, 0.00 kcal/mol
C -0.116 -1.152 0.936
C 0.365 0.092 0.883
C 0.329 1.019 -0.237
C -0.218 0.821 -1.444
O -0.842 -0.319 -1.807
C -1.343 -0.306 -3.137
O 1.013 0.741 1.944
C 1.244 0.104 3.103
F 0.124 -0.272 3.723
F 1.885 0.948 3.893
F 2.001 -0.984 2.957
H -0.595 -1.546 0.058
H -0.043 -1.769 1.814
H 0.797 1.978 -0.074
H -0.175 1.599 -2.197
H -1.831 -1.262 -3.294
H -2.067 0.499 -3.268
H -0.529 -0.190 -3.853

18
C=C(/C=C\OC)OC(F)(F)F conformer 2, 1.20 kcal/mol
C 0.233 2.821 0.207
C 0.285 1.491 0.114
C 0.355 0.747 -1.128
C 0.407 -0.583 -1.302
O 0.411 -1.489 -0.307
C 0.322 -2.835 -0.750
O 0.349 0.731 1.291
C -0.821 0.467 1.895
F -0.607 -0.461 2.811
F -1.331 1.540 2.510
F -1.756 0.030 1.053
H 0.221 3.420 -0.690
H 0.200 3.309 1.168
H 0.374 1.343 -2.028
H 0.455 -0.987 -2.307
H 0.391 -3.456 0.137
H 1.143 -3.074 -1.427
H -0.631 -3.015 -1.248

18
C=C(/C=C\OC)OC(F)(F)F conformer 3, 1.21 kcal/mol
C 0.692 -2.099 -1.789
C 0.329 -1.226 -0.846
C 1.213 -0.677 0.163
C 0.918 0.177 1.154
O -0.309 0.669 1.406
C -0.326 1.725 2.355
O -1.019 -0.850 -0.760
C -1.407 0.161 -1.554
F -1.473 -0.199 -2.841
F -2.616 0.537 -1.175
F -0.593 1.214 -1.495
H 1.716 -2.433 -1.846
H -0.027 -2.476 -2.498
H 2.241 -1.004 0.110
H 1.703 0.502 1.830
H -1.369 1.948 2.549
H 0.168 2.610 1.954
H 0.160 1.421 3.282

18
C=C(/C=C\OC)OC(F)(F)F conformer 4, 1.55 kcal/mol
C -0.194 -1.649 -2.046
C -0.076 -0.803 -1.017
C 1.047 0.106 -0.868
C 1.297 1.000 0.101
O 0.507 1.240 1.164
C 1.019 2.228 2.047
O -0.985 -0.682 0.026
C -2.094 -1.440 0.056
F -2.764 -1.112 1.146
F -1.830 -2.747 0.110
F -2.890 -1.240 -0.995
H 0.584 -1.645 -2.791
H -1.017 -2.330 -2.167
H 1.787 0.047 -1.651
H 2.202 1.595 0.044
H 0.283 2.349 2.834
H 1.967 1.906 2.480
H 1.157 3.177 1.527